Enthalpies of isomers of C7H14S2, calculated (isolated molecules, 298.15 K, machine-learned potential, ±0.19 kcal/mol)

isomer	ΔH relative to the lowest isomer listed (kcal/mol)
CS[C@H]1CCCC[C@H]1S	0.0
CS[C@H]1CCCC[C@@H]1S	1.0